## Enthalpies of isomers (calculated, isolated molecules, 298.15 K)

### C7H12O3 (±0.8 kJ/mol)

isomer	enthalpy above the lowest of these (kJ/mol)
O=CC[C@H](O)[C@H](O)C1CC1	0
O=CC[C@H](O)[C@@H](O)C1CC1	2

### C10H11F (±0.9 kJ/mol)

isomer	enthalpy above the lowest of these (kJ/mol)
F/C=C/CCc1ccccc1	2
F/C=C\CCc1ccccc1	0

### C11H21N3O (±3 kJ/mol)

isomer	enthalpy above the lowest of these (kJ/mol)
C1C[C@H]2CNC[C@H]3OCNC[C@@]23CCN1	17
Cc1ccc(CN)n1[C@H]([C@@H](C)O)N(C)C	0
CN(CC#N)[C@]1(C)CCN[C@@H](CCO)C1	6

### C13H15ClO2 (±3 kJ/mol)

isomer	enthalpy above the lowest of these (kJ/mol)
CC(C)CC(=O)C(=O)Cc1ccc(Cl)cc1	80
O=C(O)C[C@H]1CC[C@H](c2ccc(Cl)cc2)C1	0
C=C[C@H](OC)OC/C=C/c1ccc(Cl)cc1	261
CC#CCC(OC)(OC)c1ccc(Cl)cc1	291
C=C(CCl)CO/C=C\c1ccc(OC)cc1	258
CC(C)[C@H]1COC(=O)[C@@H]1c1ccc(Cl)cc1	32
C=C[C@H](CCl)OC(=O)Cc1ccc(C)cc1	97
C=C[C@H](CO)OC/C=C/c1ccc(Cl)cc1	238

### C10H12N2O2 (±3 kJ/mol)

isomer	enthalpy above the lowest of these (kJ/mol)
CC(C)(C)c1cc(C#N)c(C(N)=O)o1	120
CC(=O)Nc1ccccc1NC(C)=O	22
NCc1cccc([N+](=O)[O-])c1C1CC1	484
CCc1cccc(C(N)=O)c1C(N)=O	0
CC(=O)Nc1cccc(CN)c1C=O	92
CC(=O)Nc1cc(CN)ccc1C=O	81
CC(=O)Nc1cccc(NC(C)=O)c1	24
CC(=O)Nc1cc(C2CC2)cc(O)n1	107

### C10H12N2O2 (±3 kJ/mol)

isomer	enthalpy above the lowest of these (kJ/mol)
O=C1N[C@H](CCO)[C@@H]1c1ccncc1	56
C=CN[C@H](C(=O)O)c1ccc(N)cc1	2
N#CC[C@H]1C(=O)NC(=O)[C@@H]1C1CCC1	0
COc1ccc([C@H]2NC(=O)[C@@H]2N)cc1	78
C=CCN[C@H](C(=O)O)c1ccncc1	59
NCC(=O)CC(=O)c1ccc(N)cc1	3
Nc1ccc([C@H]2NC(=O)[C@@H]2CO)cc1	23
O=C(O)[C@H](Nc1ccncc1)C1CC1	49